Distorted molecules: computed positions (Å), displacements from the relaxed shape (Å), forces (eV/Å, ±0.009) and work on the way back, half of force times distance (eV); atoms in the order of the SMILES, hydrogens last

## CC(C)(C)/C=C\[C@H]1C[C@H]1[SiH3]

atom x y z dx dy dz Fx Fy Fz work
C1 1.37 -1.29 -0.05 0.03 0.00 -0.04 0.06 1.64 3.12 0.06
C2 1.56 0.12 -0.70 -0.02 0.02 -0.12 1.30 -0.40 7.98 0.50
C3 1.43 0.09 -2.08 0.00 0.05 0.02 0.20 -3.37 -4.76 0.13
C4 3.01 0.51 -0.23 0.00 -0.03 0.01 -0.41 1.83 -0.20 0.03
C5 0.61 1.14 -0.08 -0.02 -0.03 0.00 2.37 0.95 -2.19 0.04
C6 -0.36 1.12 0.78 0.05 -0.01 0.02 -2.85 1.90 0.50 0.08
C7 -0.95 0.04 1.51 0.02 0.05 -0.01 -0.50 -3.33 1.52 0.10
C8 -2.31 0.12 2.14 -0.02 -0.04 -0.06 0.08 2.41 4.01 0.17
C9 -2.22 -0.76 1.05 -0.02 -0.01 0.05 -0.09 0.09 -4.44 0.11
Si10 -3.01 -0.27 -0.65 -0.05 0.01 -0.03 2.14 -1.69 0.59 0.07
H11 2.01 -1.97 -0.47 -0.02 0.03 0.01 1.62 -1.37 -0.92 0.04
H12 1.52 -1.34 1.15 -0.01 -0.02 0.08 -0.03 0.56 -2.80 0.12
H13 0.41 -1.67 -0.16 0.09 -0.03 0.03 -1.91 -0.51 -0.45 0.09
H14 1.63 0.99 -2.59 0.03 -0.03 -0.04 0.01 1.27 -0.51 0.01
H15 0.43 -0.31 -2.31 0.00 -0.02 0.07 0.28 0.39 -0.39 0.02
H16 2.18 -0.68 -2.49 0.02 -0.02 0.03 -1.05 1.06 0.31 0.02
H17 3.19 0.57 0.88 0.04 -0.02 0.04 -0.63 -0.06 -1.16 0.04
H18 3.76 -0.15 -0.63 0.03 0.02 0.02 0.17 -0.43 -0.30 0.00
H19 3.19 1.53 -0.69 -0.03 0.01 -0.03 0.18 -0.77 0.61 0.02
H20 0.81 2.15 -0.48 -0.03 0.01 0.04 0.02 -0.37 -0.08 0.00
H21 -0.95 2.09 0.84 -0.01 0.02 -0.05 0.92 -1.09 0.18 0.02
H22 -0.26 -0.67 2.02 0.00 -0.03 -0.02 -0.48 0.78 -0.32 0.01
H23 -2.44 -0.28 3.16 0.00 0.02 -0.01 0.20 0.17 -0.75 -0.01
H24 -2.75 1.12 2.09 0.04 0.01 0.02 -0.20 -0.48 -0.40 0.01
H25 -2.28 -1.82 1.17 -0.07 -0.01 -0.06 0.32 -0.50 0.44 0.02
H26 -2.05 -0.73 -1.79 0.04 -0.05 -0.04 -0.78 0.40 0.77 0.04
H27 -4.23 -1.04 -0.72 0.03 -0.08 0.06 -0.66 -0.08 -0.26 0.01
H28 -3.17 1.15 -0.71 0.01 -0.03 -0.04 -0.29 0.98 -0.12 0.01

Sum of the work: 1.75 eV. Energy above the relaxed shape: 1.75 eV

## C=CCN[C@H](CC(C)=O)C(=O)O

atom x y z dx dy dz Fx Fy Fz work
C1 1.13 -1.87 2.40 -0.05 0.00 -0.05 0.65 3.79 0.42 0.03
C2 0.58 -0.60 2.34 -0.06 0.06 0.02 4.97 -5.74 0.01 0.32
C3 -0.73 -0.37 2.11 0.10 0.04 -0.02 -9.93 -0.27 1.28 0.51
N4 -1.23 0.32 0.89 -0.04 0.02 -0.01 1.49 -0.13 1.02 0.04
C5 -0.92 -0.43 -0.31 -0.05 -0.04 0.04 2.17 3.64 -2.30 0.17
C6 0.52 -0.16 -1.04 0.01 -0.01 -0.08 -0.66 1.28 5.69 0.24
C7 0.71 1.33 -1.35 -0.02 0.04 0.01 6.02 -11.16 -6.27 0.31
C8 1.69 1.46 -2.45 -0.06 -0.07 -0.01 2.50 5.24 0.36 0.26
O9 0.09 2.08 -0.84 -0.03 -0.12 -0.01 -6.89 10.28 5.94 0.54
C10 -1.91 0.01 -1.36 0.03 0.07 0.04 -0.66 -3.20 -3.98 0.20
O11 -1.76 -0.29 -2.58 0.01 -0.06 0.00 0.15 1.36 3.06 0.04
O12 -3.09 0.37 -0.92 -0.01 -0.03 -0.04 0.20 1.10 1.94 0.06
H13 0.58 -2.74 2.45 0.02 0.02 0.04 -1.65 -1.74 -0.19 0.04
H14 2.18 -2.02 2.58 -0.06 -0.01 -0.02 0.15 0.31 -0.05 0.01
H15 1.25 0.17 2.34 -0.03 -0.05 -0.02 1.68 2.24 0.12 0.08
H16 -1.44 -1.41 2.13 -0.08 -0.05 -0.01 2.18 2.44 0.14 0.15
H17 -1.21 0.26 2.99 0.00 0.08 0.03 0.96 -1.09 -1.45 0.07
H18 -0.79 1.24 0.88 0.00 0.01 0.01 -0.31 -0.37 -0.44 0.00
H19 -1.01 -1.45 -0.14 -0.03 0.01 0.02 -0.38 -1.81 0.31 0.00
H20 1.31 -0.34 -0.23 0.02 0.08 0.01 -0.80 -0.15 -1.20 0.02
H21 0.66 -0.78 -1.83 0.03 0.01 0.00 0.40 -1.86 -2.38 0.00
H22 1.96 2.63 -2.62 0.00 0.04 -0.09 -0.67 -2.60 0.45 0.07
H23 2.65 0.99 -2.28 -0.01 0.02 -0.03 0.05 -0.39 0.41 0.01
H24 1.36 1.14 -3.37 0.03 -0.03 0.01 -1.15 -0.93 -1.65 0.01
H25 -2.90 0.53 0.07 -0.02 0.01 0.00 -0.47 -0.22 -1.22 0.00

Sum of the work: 3.18 eV. Energy above the relaxed shape: 3.14 eV